## Bond lengths and angles of C#Cc1ncnc2c1N[C@@H](C(C)=O)[C@H](C=C)C2, calculated (gas phase, atoms numbered as in the SMILES, hydrogens last)

bond	length (Å)
C1#C2	1.208
C2-C3	1.431
C3:N4	1.338
N4:C5	1.327
C5:N6	1.336
N6:C7	1.329
C7:C8	1.405
C8-N9	1.368
N9-C10	1.441
C10-C11	1.538
C11-C12	1.503
C11=O13	1.210
C10-C14	1.541
C14-C15	1.502
C15=C16	1.332
C14-C17	1.527
C8:C3	1.403
C17-C7	1.501

angle	value (degrees)
C1-C2-C3	175.0
C2-C3-N4	119.0
C2-C3-C8	118.8
N4-C3-C8	122.2
C3-N4-C5	116.3
N4-C5-N6	126.6
C5-N6-C7	117.3
N6-C7-C8	121.4
N6-C7-C17	119.0
C8-C7-C17	119.6
C7-C8-N9	121.5
C7-C8-C3	116.2
N9-C8-C3	122.3
C8-N9-C10	121.3